## Proton affinities, computed (isolated molecules, 298.15 K, ±0.6 kcal/mol)

### COC(CC(=O)O)=NCS

ion formed: atom, proton affinity (kcal/mol)
- COC(CC(=O)O)=[NH+]CS: N, 227.1
- COC(CC(=O)O)=NC[SH2+]: S, 198.5

### COC(CC(=O)O)=NCc1ccc(C#N)cc1

- COC(CC(=O)O)=[NH+]Cc1ccc(C#N)cc1: N, 226.8
- COC(CC(=O)O)=NCc1ccc(C#[NH+])cc1: N, 200.2

### COC(CC(C)(C)C)=NCBr

- COC(CC(C)(C)C)=[NH+]CBr: N, 226.0
- C[OH+]C(CC(C)(C)C)=NCBr: O, 188.1

### COC(CC(C)(C)C)=NCC(F)F

- COC(CC(C)(C)C)=[NH+]CC(F)F: N, 228.5

### COC(CC(C)=O)=NCC(F)F

- COC(CC(C)=O)=[NH+]CC(F)F: N, 226.7

### COC(CC(C)=O)=NCOC(C)=O

- COC(CC(C)=O)=[NH+]COC(C)=O: N, 228.8
- COC(CC(C)=[OH+])=NCOC(C)=O: O, 214.0
- COC(CC(C)=O)=NCOC(C)=[OH+]: O, 213.7
- COC(CC(C)=O)=NC[OH+]C(C)=O: O, 201.9

### COC(CC(C)=O)=NCc1ccc(C#N)cc1

- COC(CC(C)=O)=[NH+]Cc1ccc(C#N)cc1: N, 227.6
- COC(CC(C)=O)=NCc1ccc(C#[NH+])cc1: N, 201.5

### COC(CC(C)C)=NCCC(=O)O

- COC(CC(C)C)=[NH+]CCC(=O)O: N, 235.7
- C[OH+]C(CC(C)C)=NCCC(=O)O: O, 202.1

### COC(CC(C)C)=NCc1ccc(C)cc1

- COC(CC(C)C)=[NH+]Cc1ccc(C)cc1: N, 236.4

### COC(CC(F)(F)F)=NCCC#N

- COC(CC(F)(F)F)=[NH+]CCC#N: N, 217.1
- COC(CC(F)(F)F)=NCCC#[NH+]: N, 193.9
- C[OH+]C(CC(F)(F)F)=NCCC#N: O, 183.2

### COC(CC(F)(F)F)=NCCO

- COC(CC(F)(F)F)=[NH+]CCO: N, 224.6
- C[OH+]C(CC(F)(F)F)=NCCO: O, 193.5

### COC(CC(F)(F)F)=NCO

- COC(CC(F)(F)F)=[NH+]CO: N, 218.4
- COC(CC(F)(F)F)=NC[OH2+]: O, 192.3
- C[OH+]C(CC(F)(F)F)=NCO: O, 189.8